**Heats of reaction (calculated, gas phase, 298.15 K, ±3 kJ/mol)**

reaction	type	ΔH (kJ/mol)	ΔG (kJ/mol)
CN(C)c1ccc2ccc(C(Br)CBr)cc2n1 -> C=Cc1ccc2ccc(N(C)C)nc2c1 + bromine, BrBr	reverse of the addition of bromine to the C=C bond	109	59
ethylene, C=C + Cc1ccc2ccc(N)cc2n1 -> C=Cc1ccc2ccc(N)cc2n1 + methane, C	reverse of the exchange of groups with methane	-27	-21
CCc1ccc2ccc(N)nc2c1 -> C=Cc1ccc2ccc(N)nc2c1 + hydrogen, [H][H]	reverse of the hydrogenation of the C=C bond	117	81